# Bond lengths and angles (computed, isolated molecules, atoms numbered as in the SMILES, hydrogens last)

## COC(=O)CC(=O)Nc1cccnc1

bond: length (Å)
C1-O2: 1.437
O2-C3: 1.331
C3=O4: 1.211
C3-C5: 1.505
C5-C6: 1.527
C6=O7: 1.216
C6-N8: 1.357
N8-C9: 1.402
C9:C10: 1.392
C10:C11: 1.390
C11:C12: 1.387
C12:N13: 1.337
N13:C14: 1.327
C14:C9: 1.399
C1-H15: 1.086
C1-H16: 1.083
C1-H17: 1.086
C5-H18: 1.085
C5-H19: 1.093
N8-H20: 1.012
C10-H21: 1.077
C11-H22: 1.080
C12-H23: 1.081
C14-H24: 1.085

angle: value (degrees)
C1-O2-C3: 114.7
O2-C3-O4: 123.2
O2-C3-C5: 111.5
O4-C3-C5: 125.3
C3-C5-C6: 117.5
C5-C6-O7: 119.3
C5-C6-N8: 115.4
O7-C6-N8: 125.3
C6-N8-C9: 127.5
N8-C9-C10: 124.9
N8-C9-C14: 116.8
C10-C9-C14: 118.4
C9-C10-C11: 117.5
C10-C11-C12: 119.9

## C[C@H](N)C(=O)NCc1ccc(C(F)(F)F)cc1

bond: length (Å)
C1-C2: 1.522
C2-N3: 1.463
C2-C4: 1.526
C4=O5: 1.223
C4-N6: 1.349
N6-C7: 1.448
C7-C8: 1.508
C8:C9: 1.391
C9:C10: 1.390
C10:C11: 1.389
C11-C12: 1.499
C12-F13: 1.337
C12-F14: 1.343
C12-F15: 1.338
C11:C16: 1.392
C16:C17: 1.387
C17:C8: 1.397
C1-H18: 1.087
C1-H19: 1.090
C1-H20: 1.090
C2-H21: 1.093
N3-H22: 1.011
N3-H23: 1.011
N6-H24: 1.008
C7-H25: 1.089
C7-H26: 1.089
C9-H27: 1.082
C10-H28: 1.080
C16-H29: 1.080
C17-H30: 1.082

angle: value (degrees)
C1-C2-N3: 109.9
C1-C2-C4: 108.3
N3-C2-C4: 111.4
C2-C4-O5: 120.9
C2-C4-N6: 115.1
O5-C4-N6: 124.0
C4-N6-C7: 122.0
N6-C7-C8: 112.7
C7-C8-C9: 120.9
C7-C8-C17: 119.8
C9-C8-C17: 119.2
C8-C9-C10: 120.7
C9-C10-C11: 119.5
C10-C11-C12: 119.6